Computed proton affinities (isolated molecules, 298.15 K, machine-learned potential, ±0.02 eV)

**CC(=O)NC1CCCC(C(=O)O)C1**

ion formed,atom,proton affinity (eV)
CC(=[OH+])NC1CCCC(C(=O)O)C1,O,9.765
CC(=O)NC1CCCC(C(O)=[OH+])C1,O,9.196

**O=C(CS)OCCO**

ion formed,atom,proton affinity (eV)
OCCOC(=[OH+])CS,O,8.958
O=C(C[SH2+])OCCO,S,8.221
O=C(CS)[OH+]CCO,O,8.138

**CCC=NCOC(C)=O**

ion formed,atom,proton affinity (eV)
CCC=[NH+]COC(C)=O,N,9.749
CCC=NC[OH+]C(C)=O,O,8.054

**COc1ccc(CC(=O)CCO)cc1**

ion formed,atom,proton affinity (eV)
COc1ccc(CC(=[OH+])CCO)cc1,O,9.218
C[OH+]c1ccc(CC(=O)CCO)cc1,O,8.208

**C[Si](C)(C)C1CCc2nn(C=O)nc2C1**

ion formed,atom,proton affinity (eV)
C[Si](C)(C)C1CCc2nn(C=O)[nH+]c2C1,N,9.154
C[Si](C)(C)C1CCc2[nH+]n(C=O)nc2C1,N,9.144
C[Si](C)(C)C1CCc2nn(C=[OH+])nc2C1,O,8.859

**COC(=O)C1CCCCC1Br**

ion formed,atom,proton affinity (eV)
COC(=[OH+])C1CCCCC1Br,O,8.872
C[OH+]C(=O)C1CCCCC1Br,O,8.147